# Enthalpies of isomers (calculated, isolated molecules, 298.15 K)

## C5H7F2N3OS (±2 kJ/mol)

isomer                        ΔH relative to the lowest isomer listed (kJ/mol)
OCC[C@@H](c1nnsn1)C(F)F       0.0
CCO[C@@H](c1nnns1)C(F)F       92.5
ON[C@@H](CF)c1nc(S)c(F)[nH]1  119.7

## C9H12BClN4O3 (±1.2 kJ/mol)

isomer                                ΔH relative to the lowest isomer listed (kJ/mol)
C=Cc1nn(B(O)O/C=N/[C@@H]2CCOC2)nc1Cl  0.0
C=Cc1nn(B(O)O/C=N\[C@@H]2CCOC2)nc1Cl  6.8

## C8H11NO3 (±0.9 kJ/mol)

isomer                     ΔH relative to the lowest isomer listed (kJ/mol)
CC(=O)O/C=C(/C(N)=O)C1CC1  0.0
CC(=O)O/C=C(\C(N)=O)C1CC1  3.4

## C9H14O3SSi (±3 kJ/mol)

isomer                          ΔH relative to the lowest isomer listed (kJ/mol)
Cc1ccc([SiH2]OCS(C)(=O)=O)cc1   0.0
COc1ccc(CO[SiH2][S@@](C)=O)cc1  96.6

## C5H4O (±1.2 kJ/mol)

isomer           ΔH relative to the lowest isomer listed (kJ/mol)
CC#CC=C=O        0.0
C#C/C=C/C=O      5.2
C#CC(C)=C=O      15.4
C#CCC=C=O        29.2
C#C[C@@H]1CC1=O  104.7
C#CC=C=CO        115.7
C#CC1=C[C@@H]1O  173.2

## C10H13Br (±0.9 kJ/mol)

isomer                         ΔH relative to the lowest isomer listed (kJ/mol)
Br[C@H]1C=C[C@@H](C2CCC2)C=C1  0.0
Br[C@H]1C=C[C@H](C2CCC2)C=C1   0.2

## C6H10F2NO2P (±0.9 kJ/mol)

isomer                  ΔH relative to the lowest isomer listed (kJ/mol)
CP(C)/C=N/OC(=O)CC(F)F  0.0
CP(C)/C=N\OC(=O)CC(F)F  2.4

## C6H6N6O4 (±1.1 kJ/mol)

isomer                               ΔH relative to the lowest isomer listed (kJ/mol)
C#C/C(=C/n1nnc([N+](=O)[O-])n1)OCNO  0.0
C#C/C(=C\n1nnc([N+](=O)[O-])n1)OCNO  11.2